# Bonds broken and formed (computed, gas phase, 298.15 K, bond dissociation enthalpies in kJ/mol, machine-learned potential, ±2 kJ/mol)

CC(C)(C)BCC(=O)O + hydrogen chloride (Cl) → chloromethane (CCl) + CC(C)BCC(=O)O: ΔH 37.5 kJ/mol
  broken: C-C in CC(C)(C)BCC(=O)O 306.2, Cl-H in hydrogen chloride (Cl) 431.1
  formed: C-Cl in chloromethane (CCl) 349.7, C-H in CC(C)BCC(=O)O 350.1